Calculated conformers (isolated molecules, atoms numbered as in the SMILES, hydrogens last, from a machine-learned potential, ±0.1 kcal/mol)

CC#CC[SiH2]c1ccco1

conformer: shape | ΔE (kcal/mol)
1: C3-C4-Si5-C6 180°; C4-Si5-C6-C7 119° | 0.00
2: C3-C4-Si5-C6 -58°; C4-Si5-C6-C7 116° | 0.04
3: C3-C4-Si5-C6 -58°; C4-Si5-C6-C7 117° | 0.05

CC#C[SiH2]CC(N)=O

1: C3-Si4-C5-C6 -69°; Si4-C5-C6-N7 71°; C5-C6-N7-H16 -19° | 0.00
2: C3-Si4-C5-C6 69°; Si4-C5-C6-N7 -72°; C5-C6-N7-H16 170° | 0.01
3: C3-Si4-C5-C6 -176°; Si4-C5-C6-N7 169°; C5-C6-N7-H16 176° | 1.43
4: C3-Si4-C5-C6 -75°; Si4-C5-C6-N7 -161°; C5-C6-N7-H16 -174° | 2.46

17
CC#C[SiH2]CC(N)=O conformer 1, 0.00 kcal/mol
C 3.100 0.509 1.138
C 1.806 0.775 0.521
C 0.734 1.011 -0.000
Si -0.891 1.336 -0.760
C -2.115 0.056 -0.144
C -1.848 -1.336 -0.663
N -0.742 -1.945 -0.141
O -2.567 -1.884 -1.475
H 2.984 0.313 2.202
H 3.575 -0.355 0.677
H 3.759 1.366 1.018
H -1.347 2.677 -0.359
H -0.762 1.267 -2.225
H -3.118 0.336 -0.460
H -2.078 0.065 0.947
H -0.032 -1.390 0.306
H -0.459 -2.802 -0.581

17
CC#C[SiH2]CC(N)=O conformer 2, 0.01 kcal/mol
C 0.466 -3.308 -0.130
C 0.560 -1.927 0.327
C 0.644 -0.782 0.726
Si 0.764 0.946 1.293
C 0.369 2.087 -0.142
C -1.077 2.036 -0.571
N -1.447 0.890 -1.218
O -1.855 2.948 -0.371
H 1.459 -3.736 -0.255
H -0.080 -3.910 0.593
H -0.053 -3.364 -1.085
H 2.140 1.201 1.754
H -0.183 1.161 2.399
H 1.020 1.812 -0.974
H 0.588 3.113 0.147
H -2.432 0.768 -1.372
H -0.883 0.064 -1.121

17
CC#C[SiH2]CC(N)=O conformer 3, 1.43 kcal/mol
C -2.542 -2.660 1.795
C -1.926 -1.477 1.206
C -1.423 -0.486 0.715
Si -0.661 0.989 -0.040
C 1.038 0.479 -0.655
C 1.760 1.683 -1.210
N 3.081 1.521 -1.481
O 1.188 2.743 -1.394
H -2.640 -2.545 2.873
H -3.533 -2.821 1.377
H -1.940 -3.546 1.599
H -0.540 2.039 0.982
H -1.510 1.435 -1.154
H 0.932 -0.273 -1.441
H 1.616 0.012 0.145
H 3.576 2.281 -1.910
H 3.522 0.626 -1.407

17
CC#C[SiH2]CC(N)=O conformer 4, 2.46 kcal/mol
C -3.767 -0.178 0.023
C -2.422 0.382 -0.010
C -1.298 0.841 -0.021
Si 0.382 1.520 -0.046
C 1.629 0.234 -0.613
C 1.895 -0.779 0.475
N 3.040 -1.504 0.344
O 1.142 -0.930 1.419
H -4.512 0.616 0.042
H -3.899 -0.795 0.910
H -3.947 -0.795 -0.855
H 0.421 2.621 -1.030
H 0.761 2.049 1.273
H 1.221 -0.289 -1.482
H 2.556 0.711 -0.938
H 3.206 -2.246 0.999
H 3.592 -1.457 -0.490

CC#C[SiH2]CCCO

1: C3-Si4-C5-C6 -74°; Si4-C5-C6-C7 53°; C5-C6-C7-O8 56°; C6-C7-O8-H20 -84° | 0.00
2: C3-Si4-C5-C6 -61°; Si4-C5-C6-C7 -179°; C5-C6-C7-O8 62°; C6-C7-O8-H20 -179° | 1.30
3: C3-Si4-C5-C6 60°; Si4-C5-C6-C7 -176°; C5-C6-C7-O8 -63°; C6-C7-O8-H20 66° | 1.36
4: C3-Si4-C5-C6 -60°; Si4-C5-C6-C7 176°; C5-C6-C7-O8 63°; C6-C7-O8-H20 -65° | 1.36
5: C3-Si4-C5-C6 -60°; Si4-C5-C6-C7 179°; C5-C6-C7-O8 178°; C6-C7-O8-H20 62° | 1.44

CC#C[SiH2]CCl

1: C3-Si4-C5-Cl6 180° | 0.00
2: C3-Si4-C5-Cl6 64° | 0.53

13
CC#C[SiH2]CCl conformer 1, 0.00 kcal/mol
C 2.070 0.758 2.087
C 1.194 0.578 0.936
C 0.468 0.430 -0.026
Si -0.639 0.181 -1.443
C -1.881 -1.154 -1.004
Cl -2.975 -1.395 -2.403
H 3.111 0.625 1.798
H 1.954 1.757 2.502
H 1.834 0.034 2.863
H -1.367 1.424 -1.744
H 0.130 -0.252 -2.620
H -2.497 -0.877 -0.152
H -1.404 -2.108 -0.794

13
CC#C[SiH2]CCl conformer 2, 0.53 kcal/mol
C 0.859 0.867 -2.715
C 0.701 0.521 -1.309
C 0.567 0.226 -0.138
Si 0.335 -0.206 1.603
C -1.438 -0.748 1.893
Cl -1.781 -2.241 0.966
H 0.102 0.367 -3.316
H 1.840 0.563 -3.075
H 0.759 1.941 -2.857
H 1.237 -1.303 1.990
H 0.592 0.975 2.450
H -2.149 0.006 1.566
H -1.623 -0.969 2.941